## Calculated electron affinities of radicals (isolated molecules, 298.15 K, from a machine-learned potential, ±2 kJ/mol)

{"radical": "CC(C)(C)c1cc(C[NH])cc(C(=O)O)c1", "anion": "CC(C)(C)c1cc(C[NH-])cc(C(=O)O)c1", "electron_affinity_kj_per_mol": 122}
{"radical": "CC(C)(C)c1cc(CN)cc(C([O])=O)c1", "anion": "CC(C)(C)c1cc(CN)cc(C(=O)[O-])c1", "electron_affinity_kj_per_mol": 351}
{"radical": "COC(=O)[CH]C(N)CC(C)=O", "anion": "COC(=O)[CH-]C(N)CC(C)=O", "electron_affinity_kj_per_mol": 190}
{"radical": "COC(=O)CC([NH])CC(C)=O", "anion": "COC(=O)CC([NH-])CC(C)=O", "electron_affinity_kj_per_mol": 145}
{"radical": "COC(=O)CC(N)[CH]C(C)=O", "anion": "COC(=O)CC(N)[CH-]C(C)=O", "electron_affinity_kj_per_mol": 200}
{"radical": "[CH2]C(=O)CC(N)CC(=O)OC", "anion": "[CH2-]C(=O)CC(N)CC(=O)OC", "electron_affinity_kj_per_mol": 205}